## Computed conformers (isolated molecules, atoms numbered as in the SMILES, hydrogens last, ±0.4 kJ/mol)

### C[S@@](=O)CC(=O)C[C@@H](O)Cc1ccccc1

conformer,shape,energy above the lowest (kJ/mol)
1,C1-S2-C4-C5 -44°; S2-C4-C5-O6 79°; C4-C5-C7-C8 56°; C5-C7-C8-O9 57°; C7-C8-O9-H25 -103°; hydrogen bond O9-H···O3 1.82 Å,0.0
2,C1-S2-C4-C5 -50°; S2-C4-C5-O6 112°; C4-C5-C7-C8 -54°; C5-C7-C8-O9 63°; C7-C8-O9-H25 38°; hydrogen bond O9-H···O3 1.92 Å,4.1
3,C1-S2-C4-C5 -53°; S2-C4-C5-O6 108°; C4-C5-C7-C8 -49°; C5-C7-C8-O9 65°; C7-C8-O9-H25 34°; hydrogen bond O9-H···O3 1.91 Å,4.2
4,C1-S2-C4-C5 -64°; S2-C4-C5-O6 91°; C4-C5-C7-C8 176°; C5-C7-C8-O9 59°; C7-C8-O9-H25 -64°; hydrogen bond O9-H···O6 2.11 Å,5.6
5,C1-S2-C4-C5 -56°; S2-C4-C5-O6 104°; C4-C5-C7-C8 122°; C5-C7-C8-O9 -49°; C7-C8-O9-H25 -47°; hydrogen bond O9-H···O3 1.87 Å,5.9

### C[S@@](=O)CC(=O)C[C@H](O)Cc1ccccc1

conformer,shape,energy above the lowest (kJ/mol)
1,C1-S2-C4-C5 -61°; S2-C4-C5-O6 71°; C4-C5-C7-C8 72°; C5-C7-C8-O9 -68°; C7-C8-O9-H25 96°; hydrogen bond O9-H···O3 1.82 Å,0.0
2,C1-S2-C4-C5 -47°; S2-C4-C5-O6 104°; C4-C5-C7-C8 177°; C5-C7-C8-O9 -57°; C7-C8-O9-H25 66°; hydrogen bond O9-H···O6 2.10 Å,0.9
3,C1-S2-C4-C5 -176°; S2-C4-C5-O6 -64°; C4-C5-C7-C8 -60°; C5-C7-C8-O9 -61°; C7-C8-O9-H25 88°; hydrogen bond O9-H···O3 1.89 Å,3.2
4,C1-S2-C4-C5 -64°; S2-C4-C5-O6 71°; C4-C5-C7-C8 72°; C5-C7-C8-O9 -168°; C7-C8-O9-H25 -171°,5.8

### C[S@@](=O)CC(=O)C[C@@H](O)F

conformer,shape,energy above the lowest (kJ/mol)
1,C1-S2-C4-C5 -63°; S2-C4-C5-O6 93°; C4-C5-C7-C8 -164°; C5-C7-C8-O9 -53°; C7-C8-O9-H19 48°; hydrogen bond O9-H···O6 1.94 Å,0.0
2,C1-S2-C4-C5 -48°; S2-C4-C5-O6 73°; C4-C5-C7-C8 76°; C5-C7-C8-O9 -65°; C7-C8-O9-H19 76°; hydrogen bond O9-H···O3 1.71 Å,3.5
3,C1-S2-C4-C5 64°; S2-C4-C5-O6 -112°; C4-C5-C7-C8 -138°; C5-C7-C8-O9 -60°; C7-C8-O9-H19 43°; hydrogen bond O9-H···O6 1.94 Å,4.7
4,C1-S2-C4-C5 178°; S2-C4-C5-O6 -106°; C4-C5-C7-C8 -162°; C5-C7-C8-O9 -55°; C7-C8-O9-H19 51°; hydrogen bond O9-H···O6 1.97 Å,7.8

### C[S@@](=O)CC(=O)C[C@H](O)F

conformer,shape,energy above the lowest (kJ/mol)
1,C1-S2-C4-C5 -71°; S2-C4-C5-O6 73°; C4-C5-C7-C8 52°; C5-C7-C8-O9 57°; C7-C8-O9-H19 -61°; hydrogen bond O9-H···O3 1.74 Å,0.0
2,C1-S2-C4-C5 -46°; S2-C4-C5-O6 109°; C4-C5-C7-C8 156°; C5-C7-C8-O9 56°; C7-C8-O9-H19 -49°; hydrogen bond O9-H···O6 1.95 Å,0.7
3,C1-S2-C4-C5 -177°; S2-C4-C5-O6 -108°; C4-C5-C7-C8 123°; C5-C7-C8-O9 62°; C7-C8-O9-H19 -38°; hydrogen bond O9-H···O6 1.98 Å,10.0
4,C1-S2-C4-C5 -180°; S2-C4-C5-O6 -106°; C4-C5-C7-C8 147°; C5-C7-C8-O9 58°; C7-C8-O9-H19 -44°; hydrogen bond O9-H···O6 1.94 Å,10.4

### C[S@@](=O)CC(=O)C[C@H](O)Oc1ccccc1

conformer,shape,energy above the lowest (kJ/mol)
1,C1-S2-C4-C5 -69°; S2-C4-C5-O6 72°; C4-C5-C7-C8 58°; C5-C7-C8-O9 57°; C7-C8-O9-H25 -69°; hydrogen bond O9-H···O3 1.76 Å,0.0
2,C1-S2-C4-C5 -45°; S2-C4-C5-O6 107°; C4-C5-C7-C8 157°; C5-C7-C8-O9 57°; C7-C8-O9-H25 -52°; hydrogen bond O9-H···O6 1.96 Å,1.2
3,C1-S2-C4-C5 -58°; S2-C4-C5-O6 74°; C4-C5-C7-C8 68°; C5-C7-C8-O9 -68°; C7-C8-O9-H25 100°; hydrogen bond O9-H···O3 1.80 Å,6.0
4,C1-S2-C4-C5 -46°; S2-C4-C5-O6 110°; C4-C5-C7-C8 154°; C5-C7-C8-O9 59°; C7-C8-O9-H25 -50°; hydrogen bond O9-H···O6 1.97 Å,8.2

### CS[C@@H](O)CC(=O)CC(=O)O

conformer,shape,energy above the lowest (kJ/mol)
1,C1-S2-C3-O4 63°; S2-C3-O4-H16 -174°; S2-C3-C5-C6 179°; C3-C5-C6-O7 7°; C5-C6-C8-C9 76°; hydrogen bond O4-H···O7 2.10 Å,0.0
2,C1-S2-C3-O4 58°; S2-C3-O4-H16 70°; S2-C3-C5-C6 -63°; C3-C5-C6-O7 -38°; C5-C6-C8-C9 164°; hydrogen bond O4-H···O7 2.04 Å; hydrogen bond O11-H···O7 1.76 Å,0.4
3,C1-S2-C3-O4 60°; S2-C3-O4-H16 64°; S2-C3-C5-C6 169°; C3-C5-C6-O7 -129°; C5-C6-C8-C9 54°,2.3
4,C1-S2-C3-O4 -62°; S2-C3-O4-H16 -48°; S2-C3-C5-C6 71°; C3-C5-C6-O7 17°; C5-C6-C8-C9 73°,2.9
5,C1-S2-C3-O4 -58°; S2-C3-O4-H16 -54°; S2-C3-C5-C6 61°; C3-C5-C6-O7 61°; C5-C6-C8-C9 -177°; hydrogen bond O11-H···O7 1.74 Å,3.0